Conformers, calculated (gas phase, atoms numbered as in the SMILES, hydrogens last, ±0.1 kcal/mol):

Cc1ccc(/C=C/C=N/O)cc1:

{"conformer": "1", "shape": "C4-C5-C6-C7 178°; C6-C7-C8-N9 180°; C8-N9-O10-H21 180°", "energy_above_the_lowest_kcal_per_mol": 0.00}
{"conformer": "2", "shape": "C4-C5-C6-C7 -3°; C6-C7-C8-N9 -13°; C8-N9-O10-H21 179°", "energy_above_the_lowest_kcal_per_mol": 3.31}
{"conformer": "3", "shape": "C4-C5-C6-C7 92°; C6-C7-C8-N9 180°; C8-N9-O10-H21 -180°", "energy_above_the_lowest_kcal_per_mol": 4.46}

Cc1ccc(/C=C\C=N\O)cc1:

{"conformer": "1", "shape": "C4-C5-C6-C7 -142°; C6-C7-C8-N9 -175°; C8-N9-O10-H21 -180°", "energy_above_the_lowest_kcal_per_mol": 0.00}
{"conformer": "2", "shape": "C4-C5-C6-C7 -40°; C6-C7-C8-N9 176°; C8-N9-O10-H21 -180°", "energy_above_the_lowest_kcal_per_mol": 0.01}
{"conformer": "3", "shape": "C4-C5-C6-C7 35°; C6-C7-C8-N9 38°; C8-N9-O10-H21 -178°", "energy_above_the_lowest_kcal_per_mol": 5.23}

Cc1ccc(/C=C/C=N/P(C)C)cc1:

{"conformer": "1", "shape": "C4-C5-C6-C7 -179°; C6-C7-C8-N9 179°; C8-N9-P10-C11 30°", "energy_above_the_lowest_kcal_per_mol": 0.00}
{"conformer": "2", "shape": "C4-C5-C6-C7 3°; C6-C7-C8-N9 -178°; C8-N9-P10-C11 -113°", "energy_above_the_lowest_kcal_per_mol": 0.45}
{"conformer": "3", "shape": "C4-C5-C6-C7 -4°; C6-C7-C8-N9 -3°; C8-N9-P10-C11 129°", "energy_above_the_lowest_kcal_per_mol": 2.81}
{"conformer": "4", "shape": "C4-C5-C6-C7 -178°; C6-C7-C8-N9 2°; C8-N9-P10-C11 179°", "energy_above_the_lowest_kcal_per_mol": 3.46}

Cc1ccc(/C=C\C=N/P(C)C)cc1:

{"conformer": "1", "shape": "C4-C5-C6-C7 35°; C6-C7-C8-N9 -166°; C8-N9-P10-C11 71°", "energy_above_the_lowest_kcal_per_mol": 0.00}
{"conformer": "2", "shape": "C4-C5-C6-C7 -148°; C6-C7-C8-N9 -163°; C8-N9-P10-C11 171°", "energy_above_the_lowest_kcal_per_mol": 0.01}
{"conformer": "3", "shape": "C4-C5-C6-C7 -148°; C6-C7-C8-N9 -166°; C8-N9-P10-C11 71°", "energy_above_the_lowest_kcal_per_mol": 0.02}
{"conformer": "4", "shape": "C4-C5-C6-C7 -33°; C6-C7-C8-N9 162°; C8-N9-P10-C11 -170°", "energy_above_the_lowest_kcal_per_mol": 0.03}

Cc1ccc(/C=C/C=N\[S@](C)=O)cc1:

{"conformer": "1", "shape": "C4-C5-C6-C7 2°; C6-C7-C8-N9 180°; C8-N9-S10-C11 129°", "energy_above_the_lowest_kcal_per_mol": 0.00}
{"conformer": "2", "shape": "C4-C5-C6-C7 -6°; C6-C7-C8-N9 179°; C8-N9-S10-C11 130°", "energy_above_the_lowest_kcal_per_mol": 0.00}
{"conformer": "3", "shape": "C4-C5-C6-C7 -4°; C6-C7-C8-N9 176°; C8-N9-S10-C11 -98°", "energy_above_the_lowest_kcal_per_mol": 4.47}
{"conformer": "4", "shape": "C4-C5-C6-C7 -3°; C6-C7-C8-N9 175°; C8-N9-S10-C11 -101°", "energy_above_the_lowest_kcal_per_mol": 4.50}

Cc1ccc(/C=C\C=N\[S@](C)=O)cc1:

{"conformer": "1", "shape": "C4-C5-C6-C7 -38°; C6-C7-C8-N9 173°; C8-N9-S10-C11 123°", "energy_above_the_lowest_kcal_per_mol": 0.00}
{"conformer": "2", "shape": "C4-C5-C6-C7 -37°; C6-C7-C8-N9 174°; C8-N9-S10-C11 123°", "energy_above_the_lowest_kcal_per_mol": 0.00}
{"conformer": "3", "shape": "C4-C5-C6-C7 143°; C6-C7-C8-N9 173°; C8-N9-S10-C11 123°", "energy_above_the_lowest_kcal_per_mol": 0.01}
{"conformer": "4", "shape": "C4-C5-C6-C7 -145°; C6-C7-C8-N9 -175°; C8-N9-S10-C11 121°", "energy_above_the_lowest_kcal_per_mol": 0.13}
{"conformer": "5", "shape": "C4-C5-C6-C7 -143°; C6-C7-C8-N9 -176°; C8-N9-S10-C11 121°", "energy_above_the_lowest_kcal_per_mol": 0.16}